Bonds broken and formed, computed (isolated molecules, 298.15 K, bond dissociation enthalpies in kJ/mol, ±2 kJ/mol)

CN(C)CCCN + bromine, BrBr → NCCBr + CN(C)CBr; broken C-C in CN(C)CCCN 343.4, Br-Br in bromine, BrBr 192.5; formed C-Br in NCCBr 302.4, C-Br in CN(C)CBr 289.7; ΔH 535.9 - 592.1 = -56.2 kJ/mol

CN(C)CCCO + hydrogen peroxide, OO → OCO + CN(C)CCO; broken C-C in CN(C)CCCO 374.4, O-O in hydrogen peroxide, OO 209.5; formed C-O in OCO 412.8, C-O in CN(C)CCO 401.7; ΔH 583.9 - 814.5 = -230.6 kJ/mol